Conformers of NC[C@@H]1C=C1OC(F)(F)F, calculated (isolated molecules, atoms numbered as in the SMILES, hydrogens last, ±0.4 kJ/mol):

| conformer | shape | relative energy (kJ/mol) |
| --- | --- | --- |
| 1 | H11-N1-C2-C3 -176°; N1-C2-C3-C4 -87°; C4-C5-O6-C7 -1°; C5-O6-C7-F8 60° | 0.00 |
| 2 | H11-N1-C2-C3 174°; N1-C2-C3-C4 153°; C4-C5-O6-C7 0°; C5-O6-C7-F8 -179° | 0.19 |
| 3 | H11-N1-C2-C3 61°; N1-C2-C3-C4 150°; C4-C5-O6-C7 0°; C5-O6-C7-F8 60° | 0.49 |
| 4 | H11-N1-C2-C3 -61°; N1-C2-C3-C4 -81°; C4-C5-O6-C7 -1°; C5-O6-C7-F8 180° | 3.26 |
| 5 | H11-N1-C2-C3 64°; N1-C2-C3-C4 150°; C4-C5-O6-C7 -1°; C5-O6-C7-F8 61° | 4.66 |